Distorted molecules, calculated positions (nm) and forces (kJ/mol/nm, ±9). Atoms in the order of the SMILES, hydrogens last

CC(=O)ONCc1cccs1

Energy above the relaxed shape: 918.1 kJ/mol

Positions:
C1 -0.0989 -0.2345 -0.1233
C2 0.0309 -0.1594 -0.0714
O3 0.0557 -0.1947 0.0255
O4 0.0980 -0.0708 -0.1422
N5 0.2226 -0.0241 -0.0828
C6 0.1606 0.1222 -0.0344
C7 0.0578 0.1323 0.0538
C8 -0.0722 0.1250 0.0063
C9 -0.1690 0.1328 0.1468
C10 -0.0917 0.1319 0.2503
S11 0.0911 0.0987 0.2205
H12 -0.1300 -0.3042 -0.0932
H13 -0.1616 -0.1452 -0.1281
H14 -0.0780 -0.2397 -0.2618
H15 0.2148 -0.0939 -0.0048
H16 0.2643 0.1432 -0.0222
H17 0.1393 0.1786 -0.1447
H18 -0.1088 0.1511 -0.0725
H19 -0.2721 0.1342 0.1427
H20 -0.1298 0.1206 0.3561

Forces:
C1 8870 20635 -14329
C2 -6548 1467 -14570
O3 6243 -5353 18435
O4 -369 -61 -3432
N5 -3692 179 839
C6 5445 -213 -7055
C7 -3240 -1481 923
C8 2186 -1214 13707
C9 3142 -304 -5644
C10 2204 -1576 4037
S11 -3043 1372 213
H12 -6670 -16777 7944
H13 -945 -602 219
H14 -759 -346 3935
H15 959 1159 452
H16 470 1912 1568
H17 301 -1783 2842
H18 -3491 2465 -8876
H19 -1802 172 40
H20 739 350 -1246

O=[N+]([O-])/C=C/c1ccc(C(F)(F)F)cc1

Energy above the relaxed shape: 49.7 kJ/mol

Positions:
O1 -0.3278 0.3614 -0.1853
N2 -0.3287 0.2521 -0.1459
O3 -0.4284 0.1798 -0.1396
C4 -0.1982 0.1985 -0.1063
C5 -0.1837 0.0743 -0.0575
C6 -0.0629 0.0109 -0.0140
C7 0.0595 0.0842 -0.0059
C8 0.1752 0.0141 0.0354
C9 0.1760 -0.1156 0.0673
C10 0.2932 -0.1890 0.1158
F11 0.4070 -0.1271 0.0786
F12 0.3019 -0.3122 0.0736
F13 0.2994 -0.1920 0.2557
C14 0.0521 -0.1879 0.0614
C15 -0.0630 -0.1220 0.0239
H16 -0.1206 0.2736 -0.1175
H17 -0.2771 0.0148 -0.0518
H18 0.0653 0.1891 -0.0339
H19 0.2680 0.0718 0.0437
H20 0.0465 -0.2905 0.0897
H21 -0.1523 -0.1776 0.0127

Forces:
O1 2 4389 -1459
N2 -113 -4329 1181
O3 304 -94 203
C4 446 -283 446
C5 -2031 247 -512
C6 1990 1588 184
C7 -319 -1568 138
C8 476 3439 -603
C9 -2773 -2812 351
C10 1897 978 1751
F11 -146 -39 35
F12 -313 -777 -105
F13 -382 -107 -1610
C14 997 1114 144
C15 547 -406 -267
H16 -217 -206 -55
H17 606 387 -62
H18 20 -295 160
H19 -301 -275 -104
H20 124 -522 64
H21 -816 -429 120

C=CC/C=C/CCl

Energy above the relaxed shape: 1027.8 kJ/mol

Positions:
C1 0.1247 -0.2843 0.0403
C2 0.0355 -0.1889 0.0067
C3 0.0847 -0.0504 -0.0958
C4 0.0234 0.0681 -0.0117
C5 -0.0739 0.1258 -0.0281
C6 -0.1298 0.2712 0.0447
Cl7 -0.2890 0.2431 0.1008
H8 0.1213 -0.3643 0.0711
H9 0.2116 -0.2740 -0.0097
H10 -0.0727 -0.2114 0.0189
H11 0.0195 -0.0611 -0.1797
H12 0.1648 -0.0580 -0.1029
H13 0.0635 0.0504 0.0989
H14 -0.1243 0.1208 -0.1179
H15 -0.0558 0.2544 0.1464
H16 -0.1242 0.3438 0.0052

Forces:
C1 -946 14011 -5918
C2 278 298 -1687
C3 -24861 124 5843
C4 16180 -11422 5696
C5 -14484 12880 -2740
C6 2726 -21057 12262
Cl7 -1603 63 297
H8 -2046 -13622 6163
H9 3306 868 -1038
H10 698 932 191
H11 267 -174 -952
H12 21729 -1536 -2126
H13 -44 1407 -1953
H14 -1140 -295 -2033
H15 -1858 1430 -2590
H16 1795 16092 -9416